# Proton affinities, calculated (isolated molecules, 298.15 K, from a machine-learned potential, ±2 kJ/mol)

## COCOC(=O)C(O)C(C)=O

| ion formed | atom | proton affinity (kJ/mol) |
| --- | --- | --- |
| COCOC(=[OH+])C(O)C(C)=O | O | 848.4 |
| COCOC(=O)C(O)C(C)=[OH+] | O | 837.9 |
| C[OH+]COC(=O)C(O)C(C)=O | O | 829.1 |
| COCOC(=O)C([OH2+])C(C)=O | O | 826.0 |

## CC(C)(C)c1cc2ccccc2nc1CO

| ion formed | atom | proton affinity (kJ/mol) |
| --- | --- | --- |
| CC(C)(C)c1cc2ccccc2[nH+]c1CO | N | 986.4 |

## CS(=O)(=O)c1cc(C(=O)O)ccn1

| ion formed | atom | proton affinity (kJ/mol) |
| --- | --- | --- |
| CS(=O)(=O)c1cc(C(=O)O)cc[nH+]1 | N | 886.1 |
| CS(=O)(=[OH+])c1cc(C(=O)O)ccn1 | O | 831.1 |
| CS(=O)(=O)c1cc(C(O)=[OH+])ccn1 | O | 770.3 |